## Computed reaction thermochemistry (gas phase, 298.15 K, machine-learned potential, ±0.03 eV)

reaction: type; heat of reaction (eV); Gibbs energy of reaction (eV)
- NCc1cccc(F)n1 + ClCl → NCc1cc(Cl)cc(F)n1 + Cl: chlorination of the aromatic ring; -1.273; -1.244
- NCc1cccc(F)n1 + O[N+](=O)[O-] → NCc1ccc([N+](=O)[O-])c(F)n1 + O: nitration of the aromatic ring with nitric acid; -0.998; -0.936
- NCc1cccc(F)n1 + O[N+](=O)[O-] → NCc1nc(F)ccc1[N+](=O)[O-] + O: nitration of the aromatic ring with nitric acid; -1.137; -1.048
- NCc1cccc(F)n1 + ClCl → NCc1ccc(Cl)c(F)n1 + Cl: chlorination of the aromatic ring; -1.150; -1.121
- NCc1cccc(F)n1 + ClCl → NC(Cl)c1cccc(F)n1 + Cl: chlorination of a saturated carbon; -1.507; -1.458
- NCc1cccc(O)n1 + ClCl → NCc1ccc(Cl)c(O)n1 + Cl: chlorination of the aromatic ring; -1.155; -1.132
- NCc1cccc(O)n1 + O[N+](=O)[O-] → NCc1ccc([N+](=O)[O-])c(O)n1 + O: nitration of the aromatic ring with nitric acid; -1.226; -1.149
- NCc1cccc(O)n1 + ClCl → NCc1nc(O)ccc1Cl + Cl: chlorination of the aromatic ring; -1.202; -1.185
- NCc1cccc(O)n1 + O[N+](=O)[O-] → NCc1nc(O)ccc1[N+](=O)[O-] + O: nitration of the aromatic ring with nitric acid; -1.184; -1.099
- NCc1cccc(O)n1 + ClCl → NC(Cl)c1cccc(O)n1 + Cl: chlorination of a saturated carbon; -1.488; -1.448
- NCc1cccc(S)n1 + ClCl → NC(Cl)c1cccc(S)n1 + Cl: chlorination of a saturated carbon; -1.516; -1.466
- NCc1cccc(S)n1 + O[N+](=O)[O-] → NCc1ccc([N+](=O)[O-])c(S)n1 + O: nitration of the aromatic ring with nitric acid; -1.117; -1.039
- NCc1cccc(S)n1 + ClCl → NCc1ccc(Cl)c(S)n1 + Cl: chlorination of the aromatic ring; -1.252; -1.212
- NCc1cccc(S)n1 + ClCl → NCc1nc(S)ccc1Cl + Cl: chlorination of the aromatic ring; -1.244; -1.219
- NCc1cccc(S)n1 + O[N+](=O)[O-] → NCc1nc(S)ccc1[N+](=O)[O-] + O: nitration of the aromatic ring with nitric acid; -1.165; -1.083
- NCc1cccc([N+](=O)[O-])n1 + ClCl → NCc1nc([N+](=O)[O-])ccc1Cl + Cl: chlorination of the aromatic ring; -1.208; -1.190
- NCc1cccc([N+](=O)[O-])n1 + O[N+](=O)[O-] → NCc1nc([N+](=O)[O-])ccc1[N+](=O)[O-] + O: nitration of the aromatic ring with nitric acid; -1.021; -0.952
- NCc1cccc([N+](=O)[O-])n1 + O[N+](=O)[O-] → NCc1cc([N+](=O)[O-])cc([N+](=O)[O-])n1 + O: nitration of the aromatic ring with nitric acid; -1.119; -1.061
- NCc1cccc([N+](=O)[O-])n1 + 3 [H][H] → NCc1cccc(N)n1 + 2 O: reduction of the nitro group with hydrogen; -5.077; -4.931
- NCc1cccc([N+](=O)[O-])n1 + ClCl → NC(Cl)c1cccc([N+](=O)[O-])n1 + Cl: chlorination of a saturated carbon; -1.470; -1.426
- NCc1cccc([N+](=O)[O-])n1 + ClCl → NCc1ccc(Cl)c([N+](=O)[O-])n1 + Cl: chlorination of the aromatic ring; -1.007; -0.996
- Nc1cccc(-c2ccccc2)n1 + O[N+](=O)[O-] → Nc1cccc(-c2cccc([N+](=O)[O-])c2)n1 + O: nitration of the aromatic ring with nitric acid; -1.352; -1.283
- Nc1cccc(-c2ccccc2)n1 + O[N+](=O)[O-] → Nc1nc(-c2ccccc2)ccc1[N+](=O)[O-] + O: nitration of the aromatic ring with nitric acid; -1.389; -1.331
- Nc1cccc(-c2ccccc2)n1 + ClCl → Nc1cccc(-c2ccccc2Cl)n1 + Cl: chlorination of the aromatic ring; -1.164; -1.135
- Nc1cccc(-c2ccccc2)n1 + ClCl → Nc1ccc(Cl)c(-c2ccccc2)n1 + Cl: chlorination of the aromatic ring; -1.115; -1.094
- Nc1cccc(Br)n1 + O[N+](=O)[O-] → Nc1nc(Br)ccc1[N+](=O)[O-] + O: nitration of the aromatic ring with nitric acid; -1.341; -1.284
- Nc1cccc(Br)n1 + Cl → Nc1cccc(Cl)n1 + Br: exchange of bromine for chlorine; 0.025; 0.026
- Nc1cccc(Br)n1 + O[N+](=O)[O-] → Nc1ccc([N+](=O)[O-])c(Br)n1 + O: nitration of the aromatic ring with nitric acid; -1.008; -0.952
- Nc1cccc(Br)n1 + ClCl → Nc1ccc(Cl)c(Br)n1 + Cl: chlorination of the aromatic ring; -1.133; -1.110
- Nc1cccc(Br)n1 + ClCl → Nc1cc(Cl)cc(Br)n1 + Cl: chlorination of the aromatic ring; -1.255; -1.236